Reaction thermochemistry, calculated (gas phase, 298.15 K, from a machine-learned potential, ±0.9 kcal/mol)

reaction: ΔH (kcal/mol)
CC(C)(C)c1cccc(C=CCS)c1 + O (water) = CC(C)(C)c1cccc(C(O)CCS)c1: -8.0
CC(C)(C)c1cccc(C=CCS)c1 + Br (hydrogen bromide) = CC(C)(C)c1cccc(C(Br)CCS)c1: -15.2
CC(C)(C)c1cccc(C=CCS)c1 + ClCl (chlorine) = CC(C)(C)c1cccc(C=CC(S)Cl)c1 + Cl (hydrogen chloride): -27.1
CC(C)(C)c1cccc(C=CCS)c1 + Cl (hydrogen chloride) = CC(C)(C)c1cccc(CC(Cl)CS)c1: -14.1
CC(C)CC=Cc1cccc(-c2ccccc2)c1 + Br (hydrogen bromide) = CC(C)CC(Br)Cc1cccc(-c2ccccc2)c1: -15.8
CC(C)CC=Cc1cccc(-c2ccccc2)c1 + ClCl (chlorine) = CC(C)(Cl)CC=Cc1cccc(-c2ccccc2)c1 + Cl (hydrogen chloride): -33.7
CC(C)CC=Cc1cccc(-c2ccccc2)c1 + O[N+](=O)[O-] (nitric acid) = CC(C)CC=Cc1cccc(-c2ccc([N+](=O)[O-])cc2)c1 + O (water): -30.9
CC(C)CC=Cc1cccc(-c2ccccc2)c1 + Cl (hydrogen chloride) = CC(C)CC(Cl)Cc1cccc(-c2ccccc2)c1: -13.8